## Calculated bond dissociation enthalpies (gas phase, 298.15 K, some bonds left out, from a machine-learned potential, ±0.5 kcal/mol)

### O=C(O)CNC(=O)CO[N+](=O)[O-]

bond	radicals formed	bond dissociation enthalpy (kcal/mol)
N-H	O=C(O)C[N]C(=O)CO[N+](=O)[O-] + [H] (hydrogen atom)	111.8
O-H	[O]C(=O)CNC(=O)CO[N+](=O)[O-] + [H] (hydrogen atom)	111.2
C-O	O=[C]CNC(=O)CO[N+](=O)[O-] + [OH] (hydroxyl radical)	109.9
C-N	[NH]CC(=O)O + O=[C]CO[N+](=O)[O-]	98.5
C-N	[CH2]C(=O)O + [NH]C(=O)CO[N+](=O)[O-]	93.1
C-C	O=[C]NCC(=O)O + [CH2]O[N+](=O)[O-]	86.1
C-C	O=[C]O + [CH2]NC(=O)CO[N+](=O)[O-]	85.7
C-H	O=C(O)[CH]NC(=O)CO[N+](=O)[O-] + [H] (hydrogen atom)	85.4
C-O	[CH2]C(=O)NCC(=O)O + [O][N+](=O)[O-]	76.5
N-O	[O]CC(=O)NCC(=O)O + O=[N+][O-]	38.4

### COC(=O)C1CCCC(CO)C1

bond	radicals formed	bond dissociation enthalpy (kcal/mol)
O-H	COC(=O)C1CCCC(C[O])C1 + [H] (hydrogen atom)	104.5
C-O	C[O] (methoxy radical) + O=[C]C1CCCC(CO)C1	100.1
C-H	COC(=O)C1[CH]CCC(CO)C1 + [H] (hydrogen atom)	99.8
C-H	COC(=O)C1[CH]C(CO)CCC1 + [H] (hydrogen atom)	99.8
C-H	COC(=O)C1CC[CH]C(CO)C1 + [H] (hydrogen atom)	99.5
C-H	[CH2]OC(=O)C1CCCC(CO)C1 + [H] (hydrogen atom)	99.3
C-H	COC(=O)C1C[CH]CC(CO)C1 + [H] (hydrogen atom)	99.3
C-H	COC(=O)C1CCC[C](CO)C1 + [H] (hydrogen atom)	98.1
C-H	COC(=O)C1CCCC([CH]O)C1 + [H] (hydrogen atom)	95.3
C-O	[CH2]C1CCCC(C(=O)OC)C1 + [OH] (hydroxyl radical)	94.6
C-C	CO[C]=O + OCC1C[CH]CCC1	93.0
C-H	COC(=O)[C]1CCCC(CO)C1 + [H] (hydrogen atom)	90.8
C-O	[CH3] (methyl radical) + [O]C(=O)C1CCCC(CO)C1	87.0
C-C	COC(=O)C1C[CH]CCC1 + [CH2]O	86.0

### CCc1cccc(S(=O)(=O)NCCN)c1

bond	radicals formed	bond dissociation enthalpy (kcal/mol)
C-H	CCc1cc[c]c(S(=O)(=O)NCCN)c1 + [H] (hydrogen atom)	114.7
C-H	CCc1[c]c(S(=O)(=O)NCCN)ccc1 + [H] (hydrogen atom)	113.8
C-H	CCc1[c]ccc(S(=O)(=O)NCCN)c1 + [H] (hydrogen atom)	112.9
C-H	CCc1c[c]cc(S(=O)(=O)NCCN)c1 + [H] (hydrogen atom)	112.7
N-H	CCc1cccc(S(=O)(=O)[N]CCN)c1 + [H] (hydrogen atom)	103.4
C-C	[CH2]C (ethyl radical) + NCCNS(=O)(=O)c1c[c]ccc1	102.8
C-H	[CH2]Cc1cccc(S(=O)(=O)NCCN)c1 + [H] (hydrogen atom)	101.6
N-H	CCc1cccc(S(=O)(=O)NCC[NH])c1 + [H] (hydrogen atom)	100.8
C-H	CCc1cccc(S(=O)(=O)N[CH]CN)c1 + [H] (hydrogen atom)	94.4
C-H	CCc1cccc(S(=O)(=O)NC[CH]N)c1 + [H] (hydrogen atom)	92.3
C-N	CCc1cccc(S([NH])(=O)=O)c1 + [CH2]CN	92.1
C-H	C[CH]c1cccc(S(=O)(=O)NCCN)c1 + [H] (hydrogen atom)	89.3
C-N	[CH2]CNS(=O)(=O)c1cccc(CC)c1 + [NH2] (amino radical)	88.2
C-S	CCc1c[c]ccc1 + NCCN[S](=O)=O	85.0
C-C	[CH2]NS(=O)(=O)c1cccc(CC)c1 + [CH2]N	80.2
C-C	[CH3] (methyl radical) + [CH2]c1cccc(S(=O)(=O)NCCN)c1	78.2
N-S	CCc1cccc([S](=O)=O)c1 + [NH]CCN	75.3